Reaction energies, computed (gas phase, 298.15 K, from a machine-learned potential, ±0.03 eV):

reaction: heat of reaction (eV), Gibbs energy of reaction (eV), log10 K
COC(=O)CSCC(C)(C)C + ClCl → COC(=O)CSC(Cl)C(C)(C)C + Cl: -1.283, -1.259, 21.3
COC(=O)CSCC(C)(C)C + C → CC(C)C + CCSCC(=O)OC: 0.215, 0.103, -1.7
COC(=O)CSCC(C)(C)C + ClCl → COC(=O)CSCC(C)(C)CCl + Cl: -1.262, -1.229, 20.8
COC(=O)CSCC(C)(C)C + O → CC(C)(C)CSCC(=O)O + CO: 0.226, 0.164, -2.8
COC(=O)CSCC(C)(C)C + C → COC(C)=O + CSCC(C)(C)C: 0.091, -0.057, 1.0
COC(=O)CSCC(C)(C)C + OO → COC(=O)CS(=O)CC(C)(C)C + O: -2.191, -2.141, 36.2
COC(=O)CSCC(C)=O + OO → COC(=O)CS(=O)CC(C)=O + O: -2.217, -2.151, 36.4
COC(=O)CSCC(C)=O + CO → COC(=O)CSCC(C)(O)OC: -0.453, 0.132, -2.2
COC(=O)CSCC(C)=O + C#N → COC(=O)CSCC(C)(O)C#N: -0.622, -0.073, 1.2
COC(=O)CSCC(C)=O + NO → COC(=O)CSCC(C)=NO + O: -0.494, -0.443, 7.5
COC(=O)CSCC(C)=O + C → CC(C)=O + COC(=O)CSC: 0.120, -0.022, 0.4
COC(=O)CSCC(C)=O + ClCl → COC(=O)C(Cl)SCC(C)=O + Cl: -1.035, -1.034, 17.5
COC(=O)CSCC(C)=O + ClCl → COC(=O)CSC(Cl)C(C)=O + Cl: -1.156, -1.129, 19.1
COC(=O)CSCC(C)=O + C → COC(C)=O + CSCC(C)=O: 0.052, -0.112, 1.9
COC(=O)CSCC(N)=O + C → COC(C)=O + CSCC(N)=O: 0.088, -0.080, 1.4
COC(=O)CSCC(N)=O + ClCl → COC(=O)C(Cl)SCC(N)=O + Cl: -0.960, -0.966, 16.3
COC(=O)CSCC(N)=O + ClCl → COC(=O)CSC(Cl)C(N)=O + Cl: -1.067, -1.056, 17.8
COC(=O)CSCC(N)=O + OO → COC(=O)CS(=O)CC(N)=O + O: -2.246, -2.188, 37.0
COC(=O)CSCC(N)=O + O → COC(=O)CSCC(=O)O + N: 0.155, 0.139, -2.3
COC(=O)CSCC(N)=O + C → CCSCC(=O)OC + NC=O: 0.421, 0.280, -4.7
COC(=O)CSCC(N)=O + O → CO + NC(=O)CSCC(=O)O: 0.241, 0.187, -3.2
COC(=O)CSCCN + C → CCN + COC(=O)CSC: 0.148, 0.019, -0.3
COC(=O)CSCCN + ClCl → COC(=O)C(Cl)SCCN + Cl: -1.108, -1.092, 18.5
COC(=O)CSCCN + OO → COC(=O)CS(=O)CCN + O: -2.227, -2.167, 36.6
COC(=O)CSCCN + C → CCSCCN + COC=O: 0.335, 0.222, -3.8
COC(=O)CSCCN + ClCl → COC(=O)CSC(Cl)CN + Cl: -1.327, -1.311, 22.2
COC(=O)CSCCN + O → CO + NCCSCC(=O)O: 0.220, 0.136, -2.3
COC(=O)CSCN + C → CCSCN + COC=O: 0.402, 0.292, -4.9
COC(=O)CSCN + C → COC(C)=O + CSCN: 0.112, -0.033, 0.6
COC(=O)CSCN + ClCl → COC(=O)C(Cl)SCN + Cl: -1.088, -1.057, 17.9
COC(=O)CSCN + OO → COC(=O)CS(=O)CN + O: -2.184, -2.116, 35.8
COC(=O)CSCN + O → CO + NCSCC(=O)O: 0.238, 0.176, -3.0
COC(=O)CSCN + ClCl → COC(=O)CSC(N)Cl + Cl: -1.334, -1.304, 22.0
COC(=O)CSCN(C)C + C → COC(C)=O + CSCN(C)C: 0.111, -0.028, 0.5
COC(=O)CSCN(C)C + ClCl → COC(=O)CSCN(C)CCl + Cl: -1.489, -1.456, 24.6
COC(=O)CSCN(C)C + O → CN(C)CSCC(=O)O + CO: 0.137, 0.117, -2.0
COC(=O)CSCN(C)C + OO → COC(=O)CS(=O)CN(C)C + O: -2.113, -2.062, 34.9
COC(=O)CSCN(C)C + ClCl → COC(=O)CSC(Cl)N(C)C + Cl: -1.384, -1.351, 22.8
COC(=O)CSCN(C)C + C → CCSCN(C)C + COC=O: 0.400, 0.293, -5.0
COC(=O)CSCO + C → CCSCO + COC=O: 0.417, 0.290, -4.9
COC(=O)CSCO + ClCl → COC(=O)CSC(O)Cl + Cl: -1.382, -1.337, 22.6
COC(=O)CSCO + OO → COC(=O)CS(=O)CO + O: -2.166, -2.115, 35.8
COC(=O)CSCO → COC(=O)CSC=O + [H][H]: 0.618, 0.225, -3.8
COC(=O)CSCO + O → CO + O=C(O)CSCO: 0.285, 0.232, -3.9
COC(=O)CSCO + ClCl → COC(=O)C(Cl)SCO + Cl: -1.081, -1.054, 17.8
COC(=O)CSCO + C → COC(C)=O + CSCO: 0.132, -0.028, 0.5
COC(=O)CSCOC(C)=O + ClCl → CC(=O)OCSCC(=O)OCCl + Cl: -1.160, -1.130, 19.1
COC(=O)CSCOC(C)=O + OO → COC(=O)CS(=O)COC(C)=O + O: -2.073, -1.998, 33.8
COC(=O)CSCOC(C)=O + O → CC(=O)OCSCC(=O)O + CO: 0.201, 0.166, -2.8
COC(=O)CSCOC(C)=O + C → CCSCOC(C)=O + COC=O: 0.389, 0.257, -4.3
COC(=O)CSCOC(C)=O + ClCl → COC(=O)CSC(Cl)OC(C)=O + Cl: -1.116, -1.116, 18.9
COC(=O)CSCOC(C)=O + O → CC(=O)O + COC(=O)CSCO: 0.019, -0.041, 0.7